Calculated reaction energies (gas phase, 298.15 K, from a machine-learned potential, ±0.5 kcal/mol)

reaction: ΔH (kcal/mol)
- N#CCC1C=N1 + C (methane) → CC#N (acetonitrile) + CC1C=N1: 0.4
- N#CCC1C=N1 + [H][H] (hydrogen) → N#CCC1CN1: -36.1
- N#CCC1C=N1 + ClCl (chlorine) → N#CC(Cl)C1C=N1 + Cl (hydrogen chloride): -23.0
- N#CCC1C=N1 + ClCl (chlorine) → N#CCC1(Cl)C=N1 + Cl (hydrogen chloride): -29.7
- NCC1C=N1 + [H][H] (hydrogen) → NCC1CN1: -35.1
- NCC1C=N1 + ClCl (chlorine) → NC(Cl)C1C=N1 + Cl (hydrogen chloride): -34.7
- NCC1C=N1 + C (methane) → CC1C=N1 + CN (methylamine): 5.3
- NCC1C=N1 + ClCl (chlorine) → NCC1(Cl)C=N1 + Cl (hydrogen chloride): -32.3